Calculated electron affinities of radicals (gas phase, 298.15 K, from a machine-learned potential, ±2 kJ/mol)

radical	anion	electron affinity (kJ/mol)
COCC([O])CC#N	COCC([O-])CC#N	257.9
COCC(O)[CH]C#N	COCC(O)[CH-]C#N	173.3
COCC([O])CC(N)=O	COCC([O-])CC(N)=O	280.1
COCC(O)[CH]C(N)=O	COCC(O)[CH-]C(N)=O	192.8
COCC(O)CC([NH])=O	COCC(O)CC([NH-])=O	328.8
COCC([O])CC1CC1	COCC([O-])CC1CC1	201.3
COCC(O)C[S]	COCC(O)C[S-]	240.3
COCC([O])C[N+](=O)[O-]	COCC([O-])C[N+](=O)[O-]	270.0
COCC([O])Cc1ccccc1	COCC([O-])Cc1ccccc1	220.0
COCC([O])Cc1ccco1	COCC([O-])Cc1ccco1	223.6
COCC([O])[Si](C)(C)C	COCC([O-])[Si](C)(C)C	175.6
COCC([O])c1ccc([N+](=O)[O-])cc1	COCC([O-])c1ccc([N+](=O)[O-])cc1	269.4
COCC[C](O)C#N	COCC[C-](O)C#N	99.6
COCCC([O])C#N	COCCC([O-])C#N	277.7
COCC[C](O)C=O	COCC[C-](O)C=O	146.9
COCCC([O])C=O	COCCC([O-])C=O	238.1
COCCC([O])c1ccc(C(F)(F)F)cc1	COCCC([O-])c1ccc(C(F)(F)F)cc1	256.5